Isomers, computed (gas phase, 298.15 K, from a machine-learned potential, ±1.4 kJ/mol)

C18H32N2O3S

isomer: enthalpy above the lowest of these (kJ/mol)
- C#CN([C@H]1CCCN[C@@H]1C(C)(C)C)S(=O)(=O)[C@H]1CCCCCCO1: 0.0
- C#CN([C@H]1CCCN[C@H]1C(C)(C)C)S(=O)(=O)[C@@H]1CCCCCCO1: 1.8
- C#CN([C@H]1CCCN[C@@H]1C(C)(C)C)S(=O)(=O)[C@@H]1CCCCCCO1: 4.0
- C#CN([C@H]1CCCN[C@H]1C(C)(C)C)S(=O)(=O)[C@H]1CCCCCCO1: 8.1

C19H24O2

- O=C(O[C@H]1CC[C@H]2C[C@@H]3CC[C@@H]3C[C@H]2C1)c1ccccc1: 0.0
- O=C(O[C@H]1CC[C@H]2C[C@H]3CC[C@H]3C[C@H]2C1)c1ccccc1: 4.6
- O=C(O[C@H]1CC[C@H]2C[C@H]3CC[C@@H]3C[C@@H]2C1)c1ccccc1: 10.4
- O=C(O[C@H]1CC[C@H]2C[C@@H]3CC[C@H]3C[C@H]2C1)c1ccccc1: 23.6